**Effects of one substituent, calculated (isolated molecules, 298.15 K, ±0.02 eV)**

Bond dissociation enthalpy

| substituent | molecule | product | bond dissociation enthalpy (eV) |
| --- | --- | --- | --- |
| dimethylphosphino | C#CCC(CN)CP(C)C | C#CC[CH]CN + [CH2]P(C)C | 3.679 |
| 4-methylphenyl | C#CCC(CN)Cc1ccc(C)cc1 | C#CC[CH]CN + [CH2]c1ccc(C)cc1 | 3.413 |
| benzyl | C#CCC(CN)CCc1ccccc1 | C#CC[CH]CN + [CH2]Cc1ccccc1 | 3.903 |
| H | C#CCC(C)CN | C#CC[CH]CN + [CH3] | 3.916 |
| propynyl | C#CCC(CN)CC#CC | C#CC[CH]CN + [CH2]C#CC | 3.435 |

| substituent | molecule | product | bond dissociation enthalpy (eV) |
| --- | --- | --- | --- |
| aminomethyl | CC(CN)CCC=O | C[C](CN)CCC=O + [H] | 4.215 |
| nitro | CC(CCC=O)[N+](=O)[O-] | C[C](CCC=O)[N+](=O)[O-] + [H] | 4.045 |
| methoxy | COC(C)CCC=O | CO[C](C)CCC=O + [H] | 4.142 |
| bromo | CC(Br)CCC=O | C[C](Br)CCC=O + [H] | 4.247 |
| carbamoyl | CC(CCC=O)C(N)=O | C[C](CCC=O)C(N)=O + [H] | 3.969 |

Deprotonation enthalpy

| substituent | molecule | product | deprotonation enthalpy (eV) |
| --- | --- | --- | --- |
| acetyl | CC(=O)CC(=O)C(=O)CCCO | CC(=O)[CH-]C(=O)C(=O)CCCO | 14.269 |
| phenyl | O=C(CCCO)C(=O)Cc1ccccc1 | O=C([CH-]c1ccccc1)C(=O)CCCO | 14.656 |
| methyl | CCC(=O)C(=O)CCCO | C[CH-]C(=O)C(=O)CCCO | 15.112 |
| 2-oxopropyl | CC(=O)CCC(=O)C(=O)CCCO | CC(=O)C[CH-]C(=O)C(=O)CCCO | 15.012 |
| 4-aminophenyl | Nc1ccc(CC(=O)C(=O)CCCO)cc1 | Nc1ccc([CH-]C(=O)C(=O)CCCO)cc1 | 14.647 |